Vibrations, computed (isolated molecules, harmonic)

CN(c1nnncc1[C@H](O)[C@H]1CC[C@@H](S)SC1)[C@@H](NN)[N+](=O)[O-], C11H19N7O3S2

Harmonic vibrations (cm^-1): 21, 29, 40, 47, 58, 73, 80, 113, 124, 154, 156, 168, 175, 197, 216, 224, 230, 239, 256, 271, 274, 299, 308, 335, 338, 351, 374, 378, 384, 411, 438, 446, 500, 522, 586, 608, 635, 642, 672, 678, 712, 725, 763, 787, 813, 818, 825, 838, 880, 892, 898, 908, 943, 948, 961, 973, 991, 997, 1041, 1074, 1096, 1098, 1118, 1134, 1150, 1157, 1160, 1163, 1182, 1204, 1208, 1221, 1237, 1255, 1278, 1285, 1303, 1315, 1318, 1326, 1336, 1346, 1362, 1382, 1385, 1392, 1406, 1410, 1434, 1449, 1464, 1472, 1482, 1496, 1499, 1518, 1529, 1577, 1601, 1628, 1687, 2711, 3028, 3034, 3035, 3043, 3046, 3052, 3081, 3082, 3088, 3095, 3097, 3117, 3173, 3232, 3434, 3548, 3564, 3850
Zero-point energy: 9.002 eV
Entropy at 298.15 K (vibrations below 60 cm^-1 counted as 60): 669.3 J/(mol K)
Rotational constants (GHz): 0.357, 0.146, 0.120

CN(c1nnncc1[C@H](O)[C@@H]1CC[C@H](S)SC1)[C@H](NN)[N+](=O)[O-], C11H19N7O3S2

Harmonic vibrations (cm^-1): 21, 42, 44, 51, 60, 68, 84, 93, 120, 136, 148, 159, 192, 204, 216, 226, 232, 246, 251, 256, 264, 309, 313, 336, 345, 376, 377, 385, 396, 413, 426, 476, 525, 551, 560, 578, 633, 659, 677, 689, 695, 727, 732, 774, 806, 830, 840, 855, 861, 903, 905, 921, 938, 947, 964, 976, 990, 1007, 1044, 1065, 1081, 1091, 1111, 1122, 1133, 1145, 1150, 1161, 1193, 1201, 1217, 1223, 1241, 1246, 1274, 1282, 1300, 1308, 1319, 1324, 1337, 1344, 1368, 1380, 1385, 1396, 1397, 1402, 1418, 1451, 1460, 1470, 1479, 1495, 1500, 1517, 1520, 1575, 1598, 1611, 1705, 2675, 3019, 3019, 3021, 3024, 3046, 3060, 3068, 3075, 3089, 3096, 3127, 3129, 3174, 3185, 3454, 3570, 3584, 3739
Zero-point energy: 8.989 eV
Entropy at 298.15 K (vibrations below 60 cm^-1 counted as 60): 671.0 J/(mol K)
Rotational constants (GHz): 0.389, 0.138, 0.119

CN(c1nnncc1/C=N\O)[C@]1(F)CSCS1, C8H10FN5OS2

Harmonic vibrations (cm^-1): 26, 49, 61, 71, 89, 109, 150, 174, 201, 203, 222, 247, 299, 322, 344, 361, 385, 401, 407, 416, 459, 498, 574, 589, 621, 638, 686, 720, 750, 753, 798, 818, 854, 868, 885, 899, 924, 953, 976, 993, 1013, 1040, 1086, 1099, 1124, 1151, 1156, 1178, 1212, 1232, 1239, 1297, 1324, 1332, 1356, 1392, 1421, 1448, 1460, 1468, 1502, 1524, 1566, 1592, 1690, 3023, 3074, 3084, 3128, 3150, 3152, 3175, 3187, 3243, 3835
Zero-point energy: 5.254 eV
Entropy at 298.15 K (vibrations below 60 cm^-1 counted as 60): 539.2 J/(mol K)
Rotational constants (GHz): 0.777, 0.259, 0.222

CN(c1nnncc1NCC(F)(F)F)c1cnnc2cc[nH]c12, C12H11F3N8

Harmonic vibrations (cm^-1): 21, 36, 42, 50, 59, 72, 107, 119, 158, 200, 215, 220, 225, 241, 271, 300, 304, 328, 376, 384, 422, 425, 452, 479, 520, 528, 537, 560, 587, 598, 616, 626, 632, 641, 672, 683, 686, 754, 790, 802, 810, 845, 877, 896, 903, 907, 916, 919, 975, 1018, 1051, 1074, 1099, 1108, 1123, 1138, 1152, 1159, 1184, 1194, 1208, 1223, 1257, 1275, 1295, 1300, 1330, 1356, 1374, 1392, 1415, 1428, 1441, 1446, 1459, 1476, 1489, 1491, 1514, 1519, 1565, 1575, 1600, 1615, 1663, 3046, 3087, 3131, 3144, 3169, 3184, 3209, 3263, 3283, 3620, 3661
Zero-point energy: 6.670 eV
Entropy at 298.15 K (vibrations below 60 cm^-1 counted as 60): 596.0 J/(mol K)
Rotational constants (GHz): 0.315, 0.303, 0.203